Computed isomers (isolated molecules, 298.15 K)

C13H16O (±0.2 kcal/mol):

isomer: relative enthalpy (kcal/mol)
CCCC(=O)/C=C\c1ccc(C)cc1: 4.3
CCCC(=O)/C=C/c1ccc(C)cc1: 0.0

C15H19F2N3O (±0.9 kcal/mol):

N#C[C@H]1CCOCN(C(F)F)[C@H](CCc2ccccn2)C1: 36.5
Cc1nc([C@H](O)C2CCCCC2)c2[nH]cnc2c1C(F)F: 0.0

C7H10ClN (±0.4 kcal/mol):

N#C[C@H]1CCC[C@H](Cl)C1: 0.8
N#C[C@@H]1CC[C@@H](Cl)CC1: 0.0

C12H18N2OSi (±0.3 kcal/mol):

C[Si](C)(C)[C@H]1NC(=O)[C@H]1c1ccc(N)cc1: 0.0
C[Si](C)(C)[C@H]1NC(=O)[C@@H]1c1ccc(N)cc1: 0.0

C12H17FN4O (±0.8 kcal/mol):

C[C@H]1[C@H](C=O)CC[C@@]1(C)/N=N/c1nc(F)cn1C: 46.6
C=C(NC)c1cccc(N(CCN)C(N)=O)c1F: 12.0
C[C@H]1N(C)CCC[C@]1(F)C(=O)Nc1ccncn1: 0.0

C4H4FN3O (±0.19 kcal/mol):

O/N=C(\F)c1cn[nH]c1: 0.2
O/N=C(/F)c1cn[nH]c1: 0.0

C12H18N2O2 (±0.3 kcal/mol):

C#C[C@H]1C[C@]2(O)CCC[C@@H]2CCN1/C=N\O: 2.6
C#C[C@H]1C[C@]2(O)CCC[C@@H]2CCN1/C=N/O: 1.5
C#C[C@H]1C[C@@]2(O)CCC[C@H]2CCN1/C=N/O: 0.2
C#C[C@H]1C[C@]2(O)CCC[C@H]2CCN1/C=N/O: 0.0

C5H11NO3 (±0.19 kcal/mol):

CO/C(CCO)=N\CO: 2.5
CO/C(CCO)=N/CO: 0.0